Computed geometry (gas phase, Å, at the energy minimum):

12
C4H4N2O2
C -0.06 -0.76 1.13
N 0.53 2.02 -0.78
N -2.13 0.21 -2.06
H 1.71 0.11 0.33
C 0.76 -0.27 -0.04
H -0.03 -2.07 2.46
O -1.10 -0.30 1.49
O 0.54 -1.81 1.72
H 0.96 -1.11 -0.71
C 0.05 0.84 -0.77
C -1.17 0.49 -1.46
H -0.06 2.65 -1.31
SMILES: N#CC(=N)CC(=O)O

38
C14H22N2
H 0.13 1.74 3.69
H 1.17 0.42 -3.29
H 0.65 -3.44 -2.01
H -0.82 3.12 3.13
H -1.66 0.21 2.84
H -2.41 -0.82 1.35
N -1.73 -1.15 0.68
H 0.34 2.90 1.34
H 2.35 1.45 -2.51
H 2.90 -2.77 -2.59
H 1.35 -2.55 -0.67
C 1.00 1.84 -0.39
C 0.88 0.70 -1.18
H -0.27 -2.06 1.72
C -2.91 1.75 2.03
H -1.13 -2.01 -1.39
C -1.53 1.20 2.39
C 1.77 0.54 -2.39
C 2.74 -0.65 -2.28
C -0.23 -1.49 -1.70
C -0.81 -0.12 0.34
H 1.74 -1.98 -3.63
C -0.05 -0.28 -0.83
H 1.71 2.61 -0.67
C 0.22 2.01 0.75
H -1.47 2.06 4.37
N -1.14 -2.32 1.26
H -0.89 -2.94 0.51
H 3.17 -0.67 -1.28
C 0.98 -2.45 -1.69
H -2.81 2.75 1.61
H -3.42 1.14 1.30
H 3.56 -0.49 -2.98
H -3.54 1.82 2.92
H -0.40 -1.17 -2.73
C 2.11 -2.01 -2.61
C -0.87 2.08 3.45
C -0.68 1.03 1.14
SMILES: CC(C)c1ccc2c(c1NN)CCCCC2

24
C7H15NO
H -1.30 -1.48 0.15
H 0.08 -0.44 -2.36
O 2.19 -2.03 -1.89
H -0.89 3.08 0.77
H 0.49 -0.63 1.57
H -2.00 2.82 2.13
C -1.16 2.40 1.58
C -1.54 1.04 1.01
H 2.66 -0.63 0.37
H -2.01 -0.40 -1.06
H -0.32 2.33 2.27
C 0.69 0.14 0.80
N -0.54 0.49 0.10
H -1.75 0.33 1.83
C 1.24 -1.56 -0.95
H 1.06 1.02 1.33
H -0.50 -2.09 -2.10
H -2.46 1.14 0.44
H 1.99 0.44 -0.87
C 1.75 -0.36 -0.17
H 2.37 -1.32 -2.50
C -1.07 -0.68 -0.58
C -0.09 -1.21 -1.61
H 1.09 -2.39 -0.26
SMILES: CCN1CCC(O)CC1

22
C5H10N2O3S2
O -0.09 2.38 -0.59
H 3.23 2.73 -0.47
H 2.35 2.03 -1.72
H -0.56 -1.08 -1.82
C -1.62 -2.40 1.00
H -2.17 -3.34 0.96
C -0.31 -0.93 -0.76
C 1.34 0.57 0.55
H -1.38 -2.16 2.03
C 1.03 -0.24 -0.69
H 2.37 0.41 0.87
N 2.33 2.65 -0.92
H -1.67 0.55 -0.41
S -0.09 -2.58 0.03
O 1.82 -0.30 -1.61
H -2.88 -1.64 -0.57
C -2.37 -1.26 0.33
H -3.11 -0.82 1.00
S 1.14 2.29 0.13
O 1.37 3.07 1.30
N -1.33 -0.29 0.03
H 0.63 0.37 1.35
SMILES: NS(=O)(=O)CC(=O)[C@@H]1NCCS1

31
C8H15BBrNO5
O -2.11 0.85 -3.68
C 0.93 -1.25 1.59
C -0.29 -0.33 1.48
H -0.01 0.66 1.86
H 3.00 -1.50 1.09
C 1.43 1.09 -0.60
H 1.80 1.61 -1.48
H -1.82 -0.02 -0.05
Br 4.02 0.03 -1.06
H 1.11 -1.50 2.64
H 1.68 1.72 0.26
H 0.69 -2.20 1.10
H -3.00 1.18 -3.82
C -1.77 1.28 -2.46
N -0.47 0.97 -2.14
C 2.25 -0.71 1.02
H 2.60 0.12 1.63
C -0.74 -0.18 0.02
O -1.26 -1.81 3.32
C 2.17 -0.24 -0.42
O -2.72 -0.24 2.40
B -1.47 -0.81 2.42
H -2.82 0.46 1.75
H 1.78 -1.00 -1.08
C -0.09 0.99 -0.72
H -0.54 -1.10 -0.52
H -0.52 1.92 -0.35
O 0.06 -0.15 -2.81
O -2.49 1.93 -1.75
H -2.05 -1.99 3.84
H 0.64 0.23 -3.48
SMILES: O=C(O)N(O)[C@@H]1C[C@@H](Br)CC[C@H](B(O)O)C1

31
C8H15BBrNO5
C -0.83 1.16 -1.39
H 0.55 -0.98 -0.95
H 0.50 -0.52 2.05
H -1.44 0.66 0.62
C 0.02 -0.81 -0.01
C -1.15 0.14 -0.29
H -0.37 -1.78 0.30
H -3.81 -1.23 1.88
O 2.12 -2.56 1.20
H -0.42 0.62 -2.25
H 4.24 -1.22 0.78
H -0.32 2.93 -0.28
H 2.19 1.38 1.61
Br 0.52 3.34 -2.55
H 1.96 1.06 -1.04
C 0.16 2.24 -0.97
C 0.99 -0.31 1.09
C 1.29 1.19 1.03
O -2.12 -1.31 -1.89
C 1.48 1.78 -0.37
N -2.34 -0.59 -0.70
H 2.91 -3.09 1.14
B 2.28 -1.21 1.04
H -1.75 1.64 -1.71
H -2.72 -2.06 -1.79
O -3.75 -2.27 -0.15
O 3.50 -0.62 0.81
H 0.49 1.75 1.53
O -3.18 -0.70 1.39
H 2.14 2.64 -0.31
C -3.13 -1.27 0.17
SMILES: O=C(O)N(O)[C@@H]1C[C@H](Br)CC[C@H](B(O)O)C1